**Bond strengths, calculated (isolated molecules, 298.15 K, ±2 kJ/mol)**

C=CCCC(=O)OC(C)C

{"bond": "C-C", "radicals_formed": "[CH]=C (vinyl radical) + [CH2]CC(=O)OC(C)C", "bond_dissociation_enthalpy_kj_per_mol": 421}
{"bond": "C-C", "radicals_formed": "[CH2]C=C (allyl radical) + [CH2]C(=O)OC(C)C", "bond_dissociation_enthalpy_kj_per_mol": 300}
{"bond": "C-C", "radicals_formed": "[CH2]CC=C + CC(C)O[C]=O", "bond_dissociation_enthalpy_kj_per_mol": 390}
{"bond": "C-O", "radicals_formed": "C=CCC[C]=O + CC(C)[O]", "bond_dissociation_enthalpy_kj_per_mol": 425}
{"bond": "C-O", "radicals_formed": "C=CCCC([O])=O + C[CH]C (isopropyl radical)", "bond_dissociation_enthalpy_kj_per_mol": 381}
{"bond": "C-C", "radicals_formed": "C=CCCC(=O)O[CH]C + [CH3] (methyl radical)", "bond_dissociation_enthalpy_kj_per_mol": 375}
{"bond": "C-H", "radicals_formed": "[CH]=CCCC(=O)OC(C)C + [H] (hydrogen atom)", "bond_dissociation_enthalpy_kj_per_mol": 467}
{"bond": "C-H", "radicals_formed": "C=[C]CCC(=O)OC(C)C + [H] (hydrogen atom)", "bond_dissociation_enthalpy_kj_per_mol": 452}
{"bond": "C-H", "radicals_formed": "C=C[CH]CC(=O)OC(C)C + [H] (hydrogen atom)", "bond_dissociation_enthalpy_kj_per_mol": 361}
{"bond": "C-H", "radicals_formed": "C=CC[CH]C(=O)OC(C)C + [H] (hydrogen atom)", "bond_dissociation_enthalpy_kj_per_mol": 396}
{"bond": "C-H", "radicals_formed": "C=CCCC(=O)O[C](C)C + [H] (hydrogen atom)", "bond_dissociation_enthalpy_kj_per_mol": 416}
{"bond": "C-H", "radicals_formed": "[CH2]C(C)OC(=O)CCC=C + [H] (hydrogen atom)", "bond_dissociation_enthalpy_kj_per_mol": 430}

OCc1ncccc1O

{"bond": "C-O", "radicals_formed": "[OH] (hydroxyl radical) + [CH2]c1ncccc1O", "bond_dissociation_enthalpy_kj_per_mol": 355}
{"bond": "C-C", "radicals_formed": "[CH2]O + Oc1[c]nccc1", "bond_dissociation_enthalpy_kj_per_mol": 406}
{"bond": "C-O", "radicals_formed": "OCc1[c]cccn1 + [OH] (hydroxyl radical)", "bond_dissociation_enthalpy_kj_per_mol": 468}
{"bond": "O-H", "radicals_formed": "[O]Cc1ncccc1O + [H] (hydrogen atom)", "bond_dissociation_enthalpy_kj_per_mol": 436}
{"bond": "C-H", "radicals_formed": "O[CH]c1ncccc1O + [H] (hydrogen atom)", "bond_dissociation_enthalpy_kj_per_mol": 335}
{"bond": "C-H", "radicals_formed": "OCc1n[c]ccc1O + [H] (hydrogen atom)", "bond_dissociation_enthalpy_kj_per_mol": 451}
{"bond": "C-H", "radicals_formed": "OCc1nc[c]cc1O + [H] (hydrogen atom)", "bond_dissociation_enthalpy_kj_per_mol": 473}
{"bond": "C-H", "radicals_formed": "OCc1ncc[c]c1O + [H] (hydrogen atom)", "bond_dissociation_enthalpy_kj_per_mol": 475}
{"bond": "O-H", "radicals_formed": "[O]c1cccnc1CO + [H] (hydrogen atom)", "bond_dissociation_enthalpy_kj_per_mol": 367}

CC(=O)c1ccc2ccc(C(N)=O)cc2n1

{"bond": "C-C", "radicals_formed": "[CH3] (methyl radical) + NC(=O)c1ccc2ccc([C]=O)nc2c1", "bond_dissociation_enthalpy_kj_per_mol": 371}
{"bond": "C-C", "radicals_formed": "C[C]=O (acetyl radical) + NC(=O)c1ccc2cc[c]nc2c1", "bond_dissociation_enthalpy_kj_per_mol": 390}
{"bond": "C-C", "radicals_formed": "CC(=O)c1ccc2cc[c]cc2n1 + N[C]=O", "bond_dissociation_enthalpy_kj_per_mol": 421}
{"bond": "C-N", "radicals_formed": "CC(=O)c1ccc2ccc([C]=O)cc2n1 + [NH2] (amino radical)", "bond_dissociation_enthalpy_kj_per_mol": 413}
{"bond": "C-H", "radicals_formed": "[CH2]C(=O)c1ccc2ccc(C(N)=O)cc2n1 + [H] (hydrogen atom)", "bond_dissociation_enthalpy_kj_per_mol": 400}
{"bond": "C-H", "radicals_formed": "CC(=O)c1[c]cc2ccc(C(N)=O)cc2n1 + [H] (hydrogen atom)", "bond_dissociation_enthalpy_kj_per_mol": 482}
{"bond": "C-H", "radicals_formed": "CC(=O)c1c[c]c2ccc(C(N)=O)cc2n1 + [H] (hydrogen atom)", "bond_dissociation_enthalpy_kj_per_mol": 471}
{"bond": "C-H", "radicals_formed": "CC(=O)c1ccc2[c]cc(C(N)=O)cc2n1 + [H] (hydrogen atom)", "bond_dissociation_enthalpy_kj_per_mol": 474}
{"bond": "C-H", "radicals_formed": "CC(=O)c1ccc2c[c]c(C(N)=O)cc2n1 + [H] (hydrogen atom)", "bond_dissociation_enthalpy_kj_per_mol": 469}
{"bond": "N-H", "radicals_formed": "CC(=O)c1ccc2ccc(C([NH])=O)cc2n1 + [H] (hydrogen atom)", "bond_dissociation_enthalpy_kj_per_mol": 464}
{"bond": "C-H", "radicals_formed": "CC(=O)c1ccc2ccc(C(N)=O)[c]c2n1 + [H] (hydrogen atom)", "bond_dissociation_enthalpy_kj_per_mol": 473}

O=Cc1nc2cc(NS(=O)(=O)C3CCSC3NO)ccc2[nH]1

{"bond": "C-C", "radicals_formed": "[CH]=O (formyl radical) + O=S(=O)(Nc1ccc2[nH][c]nc2c1)C1CCSC1NO", "bond_dissociation_enthalpy_kj_per_mol": 426}
{"bond": "C-N", "radicals_formed": "O=Cc1nc2c[c]ccc2[nH]1 + [NH]S(=O)(=O)C1CCSC1NO", "bond_dissociation_enthalpy_kj_per_mol": 435}
{"bond": "N-S", "radicals_formed": "[NH]c1ccc2[nH]c(C=O)nc2c1 + O=[S](=O)C1CCSC1NO", "bond_dissociation_enthalpy_kj_per_mol": 257}
{"bond": "C-S", "radicals_formed": "O=Cc1nc2cc(N[S](=O)=O)ccc2[nH]1 + ONC1[CH]CCS1", "bond_dissociation_enthalpy_kj_per_mol": 306}
{"bond": "C-N", "radicals_formed": "O=Cc1nc2cc(NS(=O)(=O)C3[CH]SCC3)ccc2[nH]1 + [NH]O", "bond_dissociation_enthalpy_kj_per_mol": 255}
{"bond": "N-O", "radicals_formed": "[NH]C1SCCC1S(=O)(=O)Nc1ccc2[nH]c(C=O)nc2c1 + [OH] (hydroxyl radical)", "bond_dissociation_enthalpy_kj_per_mol": 254}
{"bond": "C-H", "radicals_formed": "O=[C]c1nc2cc(NS(=O)(=O)C3CCSC3NO)ccc2[nH]1 + [H] (hydrogen atom)", "bond_dissociation_enthalpy_kj_per_mol": 384}
{"bond": "C-H", "radicals_formed": "O=Cc1nc2[c]c(NS(=O)(=O)C3CCSC3NO)ccc2[nH]1 + [H] (hydrogen atom)", "bond_dissociation_enthalpy_kj_per_mol": 483}
{"bond": "N-H", "radicals_formed": "O=Cc1nc2cc([N]S(=O)(=O)C3CCSC3NO)ccc2[nH]1 + [H] (hydrogen atom)", "bond_dissociation_enthalpy_kj_per_mol": 372}
{"bond": "C-H", "radicals_formed": "O=Cc1nc2cc(NS(=O)(=O)[C]3CCSC3NO)ccc2[nH]1 + [H] (hydrogen atom)", "bond_dissociation_enthalpy_kj_per_mol": 405}
{"bond": "C-H", "radicals_formed": "O=Cc1nc2cc(NS(=O)(=O)C3[CH]CSC3NO)ccc2[nH]1 + [H] (hydrogen atom)", "bond_dissociation_enthalpy_kj_per_mol": 412}
{"bond": "C-H", "radicals_formed": "O=Cc1nc2cc(NS(=O)(=O)C3C[CH]SC3NO)ccc2[nH]1 + [H] (hydrogen atom)", "bond_dissociation_enthalpy_kj_per_mol": 383}
{"bond": "C-H", "radicals_formed": "O=Cc1nc2cc(NS(=O)(=O)C3CCS[C]3NO)ccc2[nH]1 + [H] (hydrogen atom)", "bond_dissociation_enthalpy_kj_per_mol": 358}
{"bond": "N-H", "radicals_formed": "O=Cc1nc2cc(NS(=O)(=O)C3CCSC3[N]O)ccc2[nH]1 + [H] (hydrogen atom)", "bond_dissociation_enthalpy_kj_per_mol": 355}
{"bond": "O-H", "radicals_formed": "[O]NC1SCCC1S(=O)(=O)Nc1ccc2[nH]c(C=O)nc2c1 + [H] (hydrogen atom)", "bond_dissociation_enthalpy_kj_per_mol": 315}
{"bond": "C-H", "radicals_formed": "O=Cc1nc2cc(NS(=O)(=O)C3CCSC3NO)[c]cc2[nH]1 + [H] (hydrogen atom)", "bond_dissociation_enthalpy_kj_per_mol": 476}
{"bond": "C-H", "radicals_formed": "O=Cc1nc2cc(NS(=O)(=O)C3CCSC3NO)c[c]c2[nH]1 + [H] (hydrogen atom)", "bond_dissociation_enthalpy_kj_per_mol": 478}
{"bond": "N-H", "radicals_formed": "O=CC1=Nc2cc(NS(=O)(=O)C3CCSC3NO)ccc2[N]1 + [H] (hydrogen atom)", "bond_dissociation_enthalpy_kj_per_mol": 423}

C=CCNC=CC(C)=O

{"bond": "C-C", "radicals_formed": "[CH]=C (vinyl radical) + [CH2]NC=CC(C)=O", "bond_dissociation_enthalpy_kj_per_mol": 379}
{"bond": "C-N", "radicals_formed": "[CH2]C=C (allyl radical) + CC(=O)C=C[NH]", "bond_dissociation_enthalpy_kj_per_mol": 269}
{"bond": "C-N", "radicals_formed": "C=CC[NH] + [CH]=CC(C)=O", "bond_dissociation_enthalpy_kj_per_mol": 457}
{"bond": "C-C", "radicals_formed": "[CH]=CNCC=C + C[C]=O (acetyl radical)", "bond_dissociation_enthalpy_kj_per_mol": 445}
{"bond": "C-C", "radicals_formed": "C=CCNC=C[C]=O + [CH3] (methyl radical)", "bond_dissociation_enthalpy_kj_per_mol": 364}
{"bond": "C-H", "radicals_formed": "[CH]=CCNC=CC(C)=O + [H] (hydrogen atom)", "bond_dissociation_enthalpy_kj_per_mol": 468}
{"bond": "C-H", "radicals_formed": "C=[C]CNC=CC(C)=O + [H] (hydrogen atom)", "bond_dissociation_enthalpy_kj_per_mol": 455}
{"bond": "C-H", "radicals_formed": "C=C[CH]NC=CC(C)=O + [H] (hydrogen atom)", "bond_dissociation_enthalpy_kj_per_mol": 323}
{"bond": "N-H", "radicals_formed": "C=CC[N]C=CC(C)=O + [H] (hydrogen atom)", "bond_dissociation_enthalpy_kj_per_mol": 389}
{"bond": "C-H", "radicals_formed": "C=CCN[C]=CC(C)=O + [H] (hydrogen atom)", "bond_dissociation_enthalpy_kj_per_mol": 454}
{"bond": "C-H", "radicals_formed": "C=CCNC=[C]C(C)=O + [H] (hydrogen atom)", "bond_dissociation_enthalpy_kj_per_mol": 482}
{"bond": "C-H", "radicals_formed": "[CH2]C(=O)C=CNCC=C + [H] (hydrogen atom)", "bond_dissociation_enthalpy_kj_per_mol": 400}

COC(=O)C(C)CCC1CC1

{"bond": "C-O", "radicals_formed": "[CH3] (methyl radical) + CC(CCC1CC1)C([O])=O", "bond_dissociation_enthalpy_kj_per_mol": 365}
{"bond": "C-O", "radicals_formed": "C[O] (methoxy radical) + CC([C]=O)CCC1CC1", "bond_dissociation_enthalpy_kj_per_mol": 419}
{"bond": "C-C", "radicals_formed": "CO[C]=O + C[CH]CCC1CC1", "bond_dissociation_enthalpy_kj_per_mol": 387}
{"bond": "C-C", "radicals_formed": "COC(=O)[CH]CCC1CC1 + [CH3] (methyl radical)", "bond_dissociation_enthalpy_kj_per_mol": 346}
{"bond": "C-C", "radicals_formed": "C[CH]C(=O)OC + [CH2]CC1CC1", "bond_dissociation_enthalpy_kj_per_mol": 344}
{"bond": "C-C", "radicals_formed": "[CH2]C(C)C(=O)OC + [CH2]C1CC1", "bond_dissociation_enthalpy_kj_per_mol": 365}
{"bond": "C-C", "radicals_formed": "[CH2]CC(C)C(=O)OC + [CH]1CC1", "bond_dissociation_enthalpy_kj_per_mol": 413}
{"bond": "C-H", "radicals_formed": "[CH2]OC(=O)C(C)CCC1CC1 + [H] (hydrogen atom)", "bond_dissociation_enthalpy_kj_per_mol": 416}
{"bond": "C-H", "radicals_formed": "COC(=O)[C](C)CCC1CC1 + [H] (hydrogen atom)", "bond_dissociation_enthalpy_kj_per_mol": 378}
{"bond": "C-H", "radicals_formed": "[CH2]C(CCC1CC1)C(=O)OC + [H] (hydrogen atom)", "bond_dissociation_enthalpy_kj_per_mol": 427}
{"bond": "C-H", "radicals_formed": "COC(=O)C(C)[CH]CC1CC1 + [H] (hydrogen atom)", "bond_dissociation_enthalpy_kj_per_mol": 418}
{"bond": "C-H", "radicals_formed": "COC(=O)C(C)C[CH]C1CC1 + [H] (hydrogen atom)", "bond_dissociation_enthalpy_kj_per_mol": 404}
{"bond": "C-H", "radicals_formed": "COC(=O)C(C)CC[C]1CC1 + [H] (hydrogen atom)", "bond_dissociation_enthalpy_kj_per_mol": 444}
{"bond": "C-H", "radicals_formed": "COC(=O)C(C)CCC1[CH]C1 + [H] (hydrogen atom)", "bond_dissociation_enthalpy_kj_per_mol": 455}

CC(C)(C)c1cc(S)nc(C(N)=O)n1

{"bond": "C-C", "radicals_formed": "[CH3] (methyl radical) + C[C](C)c1cc(S)nc(C(N)=O)n1", "bond_dissociation_enthalpy_kj_per_mol": 320}
{"bond": "C-C", "radicals_formed": "C[C](C)C (tert-butyl radical) + NC(=O)c1n[c]cc(S)n1", "bond_dissociation_enthalpy_kj_per_mol": 411}
{"bond": "C-S", "radicals_formed": "CC(C)(C)c1c[c]nc(C(N)=O)n1 + [SH] (sulfanyl radical)", "bond_dissociation_enthalpy_kj_per_mol": 358}
{"bond": "C-C", "radicals_formed": "CC(C)(C)c1cc(S)n[c]n1 + N[C]=O", "bond_dissociation_enthalpy_kj_per_mol": 402}
{"bond": "C-N", "radicals_formed": "CC(C)(C)c1cc(S)nc([C]=O)n1 + [NH2] (amino radical)", "bond_dissociation_enthalpy_kj_per_mol": 427}
{"bond": "C-H", "radicals_formed": "[CH2]C(C)(C)c1cc(S)nc(C(N)=O)n1 + [H] (hydrogen atom)", "bond_dissociation_enthalpy_kj_per_mol": 430}
{"bond": "C-H", "radicals_formed": "CC(C)(C)c1[c]c(S)nc(C(N)=O)n1 + [H] (hydrogen atom)", "bond_dissociation_enthalpy_kj_per_mol": 477}
{"bond": "S-H", "radicals_formed": "CC(C)(C)c1cc([S])nc(C(N)=O)n1 + [H] (hydrogen atom)", "bond_dissociation_enthalpy_kj_per_mol": 372}
{"bond": "N-H", "radicals_formed": "CC(C)(C)c1cc(S)nc(C([NH])=O)n1 + [H] (hydrogen atom)", "bond_dissociation_enthalpy_kj_per_mol": 483}

CSc1cccc(CCS(C)(=O)=O)c1

{"bond": "C-S", "radicals_formed": "[CH3] (methyl radical) + CS(=O)(=O)CCc1cccc([S])c1", "bond_dissociation_enthalpy_kj_per_mol": 287}
{"bond": "C-S", "radicals_formed": "C[S] + CS(=O)(=O)CCc1c[c]ccc1", "bond_dissociation_enthalpy_kj_per_mol": 365}
{"bond": "C-C", "radicals_formed": "CSc1c[c]ccc1 + [CH2]CS(C)(=O)=O", "bond_dissociation_enthalpy_kj_per_mol": 434}
{"bond": "C-C", "radicals_formed": "[CH2]c1cccc(SC)c1 + [CH2]S(C)(=O)=O", "bond_dissociation_enthalpy_kj_per_mol": 345}
{"bond": "C-S", "radicals_formed": "[CH2]Cc1cccc(SC)c1 + C[S](=O)=O", "bond_dissociation_enthalpy_kj_per_mol": 311}
{"bond": "C-S", "radicals_formed": "CSc1cccc(CC[S](=O)=O)c1 + [CH3] (methyl radical)", "bond_dissociation_enthalpy_kj_per_mol": 302}
{"bond": "C-H", "radicals_formed": "[CH2]Sc1cccc(CCS(C)(=O)=O)c1 + [H] (hydrogen atom)", "bond_dissociation_enthalpy_kj_per_mol": 395}
{"bond": "C-H", "radicals_formed": "CSc1[c]ccc(CCS(C)(=O)=O)c1 + [H] (hydrogen atom)", "bond_dissociation_enthalpy_kj_per_mol": 474}
{"bond": "C-H", "radicals_formed": "CSc1c[c]cc(CCS(C)(=O)=O)c1 + [H] (hydrogen atom)", "bond_dissociation_enthalpy_kj_per_mol": 471}
{"bond": "C-H", "radicals_formed": "CSc1cc[c]c(CCS(C)(=O)=O)c1 + [H] (hydrogen atom)", "bond_dissociation_enthalpy_kj_per_mol": 474}
{"bond": "C-H", "radicals_formed": "CSc1cccc([CH]CS(C)(=O)=O)c1 + [H] (hydrogen atom)", "bond_dissociation_enthalpy_kj_per_mol": 370}
{"bond": "C-H", "radicals_formed": "CSc1cccc(C[CH]S(C)(=O)=O)c1 + [H] (hydrogen atom)", "bond_dissociation_enthalpy_kj_per_mol": 419}
{"bond": "C-H", "radicals_formed": "[CH2]S(=O)(=O)CCc1cccc(SC)c1 + [H] (hydrogen atom)", "bond_dissociation_enthalpy_kj_per_mol": 437}
{"bond": "C-H", "radicals_formed": "CSc1[c]c(CCS(C)(=O)=O)ccc1 + [H] (hydrogen atom)", "bond_dissociation_enthalpy_kj_per_mol": 473}